Reaction enthalpies from bond strengths, calculated (isolated molecules, 298.15 K, bond dissociation enthalpies in kJ/mol, ±2 kJ/mol)

CC(C)C1CC(C(C)(C)C)C(=O)O1 + [H][H] -> CCC1CC(C(C)(C)C)C(=O)O1 + C: ΔH -45.6 kJ/mol
  broken: C-C in CC(C)C1CC(C(C)(C)C)C(=O)O1 375.1, H-H in [H][H] 435.4
  formed: C-H in CCC1CC(C(C)(C)C)C(=O)O1 418.1, C-H in C 438.0